Computed electron affinities of radicals (gas phase, 298.15 K, ±0.5 kcal/mol):

{"radical": "CC(C)(C)CNC(=O)[C](N)CO", "anion": "CC(C)(C)CNC(=O)[C-](N)CO", "electron_affinity_kcal_per_mol": 29.9}
{"radical": "COC(=O)[CH]OCC=O", "anion": "COC(=O)[CH-]OCC=O", "electron_affinity_kcal_per_mol": 37.9}
{"radical": "CCCCOC1CCCC(C=N[O])O1", "anion": "CCCCOC1CCCC(C=N[O-])O1", "electron_affinity_kcal_per_mol": 39.3}
{"radical": "COC(=O)CO[CH]C=O", "anion": "COC(=O)CO[CH-]C=O", "electron_affinity_kcal_per_mol": 40.7}
{"radical": "[CH2]C(=O)NCC(=O)CCN", "anion": "[CH2-]C(=O)NCC(=O)CCN", "electron_affinity_kcal_per_mol": 43.0}
{"radical": "C=C(C)c1ccc(-c2ccc([NH])cc2)[nH]1", "anion": "C=C(C)c1ccc(-c2ccc([NH-])cc2)[nH]1", "electron_affinity_kcal_per_mol": 43.0}
{"radical": "[CH2]C(=O)OCC=Cc1cccc(C)c1", "anion": "[CH2-]C(=O)OCC=Cc1cccc(C)c1", "electron_affinity_kcal_per_mol": 43.4}
{"radical": "CC(=O)N[CH]C(=O)CCN", "anion": "CC(=O)N[CH-]C(=O)CCN", "electron_affinity_kcal_per_mol": 45.7}
{"radical": "C=C(C)C1=CC=C(c2ccc(N)cc2)[N]1", "anion": "C=C(C)c1ccc(-c2ccc(N)cc2)[n-]1", "electron_affinity_kcal_per_mol": 48.1}
{"radical": "C=Cc1ccc(C[O])nc1", "anion": "C=Cc1ccc(C[O-])nc1", "electron_affinity_kcal_per_mol": 51.9}
{"radical": "CC(=O)NCC(=O)[CH]CN", "anion": "CC(=O)NCC(=O)[CH-]CN", "electron_affinity_kcal_per_mol": 55.9}
{"radical": "CC(=O)[N]CC(=O)CCN", "anion": "CC(=O)[N-]CC(=O)CCN", "electron_affinity_kcal_per_mol": 71.7}
{"radical": "CC(C)(C)C[N]C(=O)C(N)CO", "anion": "CC(C)(C)C[N-]C(=O)C(N)CO", "electron_affinity_kcal_per_mol": 74.5}
{"radical": "[C]#Cc1ccncc1CC", "anion": "[C-]#Cc1ccncc1CC", "electron_affinity_kcal_per_mol": 83.3}